Geometry and vibrations (calculated, isolated molecules, Å, at the energy minimum)

C[S@](=O)[C@H](O)/C=C\C(N)=O, C5H9NO3S

Harmonic vibrations (cm^-1): 43, 62, 78, 149, 186, 222, 240, 263, 289, 320, 357, 371, 421, 502, 543, 554, 612, 621, 689, 740, 775, 830, 863, 946, 961, 1007, 1049, 1068, 1105, 1136, 1220, 1253, 1306, 1322, 1329, 1418, 1460, 1470, 1476, 1630, 1688, 1753, 3048, 3084, 3156, 3161, 3166, 3185, 3582, 3607, 3745
Zero-point energy: 3.971 eV
Entropy at 298.15 K (vibrations below 60 cm^-1 counted as 60): 439.4 J/(mol K)
Rotational constants (GHz): 2.178, 0.670, 0.633

19
C[S@](=O)[C@H](O)/C=C\C(N)=O C5H9NO3S
C 1.34 -1.77 1.30
S 1.62 -1.08 -0.34
O 3.10 -0.83 -0.40
C 1.02 0.65 0.03
O 1.97 1.22 0.86
C -0.30 0.67 0.70
C -1.51 0.58 0.11
C -1.70 0.46 -1.35
N -2.99 0.62 -1.77
O -0.79 0.22 -2.13
H 0.28 -1.94 1.44
H 1.88 -2.71 1.31
H 1.75 -1.09 2.04
H 0.99 1.10 -0.97
H 2.83 0.88 0.55
H -0.25 0.77 1.77
H -2.39 0.62 0.74
H -3.69 0.97 -1.15
H -3.15 0.64 -2.76

C[S@](=O)[C@@H](O)/C=C\C(N)=O, C5H9NO3S

Harmonic vibrations (cm^-1): 44, 79, 104, 138, 188, 200, 228, 234, 326, 332, 340, 364, 440, 509, 547, 561, 617, 634, 705, 744, 764, 825, 868, 960, 970, 998, 1047, 1064, 1106, 1148, 1161, 1226, 1316, 1324, 1343, 1458, 1464, 1467, 1470, 1629, 1676, 1736, 3049, 3115, 3157, 3169, 3170, 3190, 3423, 3614, 3755
Zero-point energy: 3.967 eV
Entropy at 298.15 K (vibrations below 60 cm^-1 counted as 60): 435.8 J/(mol K)
Rotational constants (GHz): 2.040, 0.772, 0.651

19
C[S@](=O)[C@@H](O)/C=C\C(N)=O C5H9NO3S
C -1.67 1.69 1.14
S -1.15 1.20 -0.51
O -2.39 1.22 -1.35
C -1.01 -0.64 -0.13
O -2.27 -1.17 -0.38
C 0.05 -1.24 -1.00
C 1.37 -1.07 -0.87
C 1.96 -0.23 0.20
N 3.31 -0.28 0.29
O 1.28 0.46 0.95
H -0.82 1.58 1.80
H -2.51 1.06 1.44
H -1.98 2.73 1.07
H -0.76 -0.72 0.92
H -2.73 -0.51 -0.94
H -0.33 -1.86 -1.80
H 2.04 -1.57 -1.55
H 3.85 -0.90 -0.28
H 3.76 0.24 1.02

CSC(=O)/C=C/[C@H](O)C=O, C6H8O3S

Harmonic vibrations (cm^-1): 35, 66, 86, 97, 106, 182, 193, 209, 265, 291, 332, 426, 445, 506, 608, 649, 723, 746, 829, 851, 890, 962, 981, 992, 1002, 1028, 1078, 1197, 1252, 1283, 1317, 1350, 1356, 1392, 1429, 1468, 1478, 1693, 1725, 1777, 2958, 2988, 3066, 3163, 3166, 3168, 3202, 3719
Zero-point energy: 3.641 eV
Entropy at 298.15 K (vibrations below 60 cm^-1 counted as 60): 448.1 J/(mol K)
Rotational constants (GHz): 3.164, 0.428, 0.405

18
CSC(=O)/C=C/[C@H](O)C=O C6H8O3S
C 3.93 -0.74 -0.92
S 2.25 -0.92 -1.53
C 1.39 -0.34 -0.10
O 1.95 0.02 0.91
C -0.08 -0.36 -0.27
C -0.87 0.05 0.72
C -2.37 0.06 0.64
O -2.85 -0.48 -0.55
C -2.87 1.48 0.82
O -3.61 1.99 0.01
H 4.07 -1.37 -0.05
H 4.13 0.29 -0.67
H 4.58 -1.07 -1.73
H -0.50 -0.72 -1.20
H -0.42 0.39 1.65
H -2.76 -0.50 1.50
H -3.43 0.20 -0.94
H -2.53 2.02 1.71

CSC(=O)/C=C\[C@H](O)F, C5H7FO2S

Harmonic vibrations (cm^-1): 21, 76, 107, 120, 152, 229, 251, 301, 370, 440, 498, 544, 670, 693, 742, 746, 783, 884, 912, 982, 987, 999, 1017, 1067, 1193, 1262, 1357, 1369, 1398, 1440, 1468, 1477, 1521, 1679, 1702, 3067, 3111, 3165, 3169, 3170, 3184, 3574
Zero-point energy: 3.217 eV
Entropy at 298.15 K (vibrations below 60 cm^-1 counted as 60): 413.0 J/(mol K)
Rotational constants (GHz): 3.023, 0.729, 0.668

16
CSC(=O)/C=C\[C@H](O)F C5H7FO2S
C -1.43 1.50 -2.47
S 0.16 0.68 -2.29
C -0.05 0.04 -0.66
O -1.08 0.21 -0.03
C 1.14 -0.71 -0.20
C 1.42 -1.05 1.06
C 0.65 -0.75 2.32
O -0.68 -1.06 2.30
F 0.84 0.60 2.59
H -1.53 2.29 -1.72
H -1.45 1.93 -3.47
H -2.23 0.78 -2.35
H 1.84 -0.96 -0.98
H 2.35 -1.59 1.22
H 1.09 -1.29 3.16
H -1.06 -0.64 1.51

CSC(=O)/C=C/[C@H](O)NC(C)=O, C7H11NO3S

Harmonic vibrations (cm^-1): 23, 41, 52, 64, 79, 114, 119, 128, 177, 197, 226, 245, 325, 404, 448, 452, 494, 528, 552, 587, 631, 650, 689, 731, 750, 860, 945, 983, 989, 994, 1007, 1018, 1063, 1107, 1153, 1186, 1230, 1268, 1297, 1321, 1356, 1387, 1411, 1439, 1467, 1477, 1480, 1497, 1533, 1698, 1728, 1739, 3039, 3059, 3066, 3136, 3166, 3166, 3167, 3169, 3208, 3634, 3772
Zero-point energy: 4.893 eV
Entropy at 298.15 K (vibrations below 60 cm^-1 counted as 60): 509.1 J/(mol K)
Rotational constants (GHz): 2.122, 0.285, 0.269

23
CSC(=O)/C=C/[C@H](O)NC(C)=O C7H11NO3S
C 4.94 -0.27 -0.67
S 3.37 -0.61 0.13
C 2.36 -0.64 -1.33
O 2.83 -0.52 -2.44
C 0.90 -0.83 -1.11
C 0.30 -0.61 0.05
C -1.18 -0.77 0.25
O -1.78 -1.21 -0.94
N -1.73 0.49 0.71
C -3.05 0.53 1.03
C -3.61 1.88 1.42
O -3.73 -0.48 1.03
H 5.16 -1.04 -1.41
H 4.91 0.70 -1.15
H 5.69 -0.27 0.12
H 0.34 -1.13 -1.99
H 0.85 -0.28 0.92
H -1.36 -1.49 1.05
H -2.70 -1.39 -0.70
H -1.27 1.34 0.45
H -3.61 1.95 2.50
H -3.02 2.70 1.02
H -4.63 1.95 1.07

CSC(=O)/C=C\[C@H](O)NC(C)=O, C7H11NO3S

Harmonic vibrations (cm^-1): 25, 42, 69, 81, 84, 110, 124, 133, 208, 224, 270, 289, 352, 384, 456, 477, 494, 510, 585, 616, 647, 671, 739, 748, 806, 833, 912, 981, 981, 993, 1020, 1023, 1062, 1064, 1106, 1134, 1222, 1276, 1317, 1355, 1356, 1406, 1430, 1458, 1468, 1478, 1479, 1493, 1551, 1664, 1700, 1716, 3060, 3066, 3124, 3142, 3156, 3166, 3168, 3175, 3194, 3648, 3697
Zero-point energy: 4.911 eV
Entropy at 298.15 K (vibrations below 60 cm^-1 counted as 60): 497.5 J/(mol K)
Rotational constants (GHz): 1.547, 0.399, 0.362

23
CSC(=O)/C=C\[C@H](O)NC(C)=O C7H11NO3S
C 3.43 0.77 -2.36
S 3.09 -0.79 -1.54
C 1.76 -0.26 -0.51
O 1.34 0.88 -0.52
C 1.24 -1.35 0.34
C 0.34 -1.17 1.31
C -0.27 0.15 1.71
O -0.84 0.08 2.99
N -1.25 0.60 0.73
C -2.40 -0.08 0.56
C -3.29 0.36 -0.57
O -2.72 -1.00 1.31
H 2.53 1.13 -2.85
H 4.21 0.57 -3.10
H 3.77 1.51 -1.64
H 1.64 -2.34 0.15
H 0.01 -2.03 1.89
H 0.50 0.91 1.75
H -1.62 -0.48 2.89
H -0.92 1.23 0.02
H -4.30 0.49 -0.20
H -2.94 1.28 -1.04
H -3.31 -0.44 -1.31